**Computed bonds broken and formed (isolated molecules, 298.15 K, bond dissociation enthalpies in kcal/mol, ±0.6 kcal/mol)**

CC(=O)OCOC(=O)C(O)N(C)C + ammonia (N) -> CC(=O)OCOC(=O)C(N)O + dimethylamine (CNC); broken C-N in CC(=O)OCOC(=O)C(O)N(C)C 67.7, N-H in ammonia (N) 107.2; formed C-N in CC(=O)OCOC(=O)C(N)O 76.1, N-H in dimethylamine (CNC) 93.8; ΔH 174.9 - 169.9 = 5.0 kcal/mol